Bond strengths, computed (isolated molecules, 298.15 K, some bonds left out, machine-learned potential, ±0.02 eV)

CN(C)C1CC(C(N)=O)C(=O)O1

bond  radicals formed                                     bond dissociation enthalpy (eV)
N-H   CN(C)C1CC(C([NH])=O)C(=O)O1 + [H] (hydrogen atom)   4.974
C-N   CN(C)C1CC([C]=O)C(=O)O1 + [NH2] (amino radical)     4.543
C-H   CN(C)C1[CH]C(C(N)=O)C(=O)O1 + [H] (hydrogen atom)   4.281
C-H   [CH2]N(C)C1CC(C(N)=O)C(=O)O1 + [H] (hydrogen atom)  4.122
C-H   CN(C)[C]1CC(C(N)=O)C(=O)O1 + [H] (hydrogen atom)    4.112
C-H   CN(C)C1C[C](C(N)=O)C(=O)O1 + [H] (hydrogen atom)    3.860
C-N   C[N]C + NC(=O)C1C[CH]OC1=O                          3.660
C-C   CN(C)C1C[CH]C(=O)O1 + N[C]=O                        3.640
C-N   [CH3] (methyl radical) + C[N]C1CC(C(N)=O)C(=O)O1    3.544

NC(=O)c1ccc(C(=O)OO)o1

bond  radicals formed                                    bond dissociation enthalpy (eV)
C-H   NC(=O)c1[c]cc(C(=O)OO)o1 + [H] (hydrogen atom)     5.294
C-H   NC(=O)c1c[c]c(C(=O)OO)o1 + [H] (hydrogen atom)     5.262
N-H   [NH]C(=O)c1ccc(C(=O)OO)o1 + [H] (hydrogen atom)    4.989
C-C   N[C]=O + O=C(OO)c1cc[c]o1                          4.759
C-N   [NH2] (amino radical) + O=[C]c1ccc(C(=O)OO)o1      4.448
O-H   NC(=O)c1ccc(C(=O)O[O])o1 + [H] (hydrogen atom)     4.197
C-O   NC(=O)c1ccc([C]=O)o1 + [O]O                        3.498
O-O   NC(=O)c1ccc(C([O])=O)o1 + [OH] (hydroxyl radical)  1.992

CS(=O)(=O)C1CCN(Cl)CC1

bond  radicals formed                                   bond dissociation enthalpy (eV)
C-H   [CH2]S(=O)(=O)C1CCN(Cl)CC1 + [H] (hydrogen atom)  4.526
C-H   CS(=O)(=O)C1[CH]CN(Cl)CC1 + [H] (hydrogen atom)   4.314
C-H   CS(=O)(=O)[C]1CCN(Cl)CC1 + [H] (hydrogen atom)    4.212
C-S   [CH3] (methyl radical) + O=[S](=O)C1CCN(Cl)CC1    3.095
C-S   C[S](=O)=O + ClN1CC[CH]CC1                        3.094
Cl-N  CS(=O)(=O)C1CC[N]CC1 + [Cl] (chlorine atom)       2.574

Nc1nccc(C=O)n1

bond  radicals formed                          bond dissociation enthalpy (eV)
C-H   Nc1nc[c]c(C=O)n1 + [H] (hydrogen atom)   5.102
C-N   [NH2] (amino radical) + O=Cc1ccn[c]n1    4.867
C-H   Nc1n[c]cc(C=O)n1 + [H] (hydrogen atom)   4.642
N-H   [NH]c1nccc(C=O)n1 + [H] (hydrogen atom)  4.538
C-H   Nc1nccc([C]=O)n1 + [H] (hydrogen atom)   4.050
C-C   Nc1n[c]ccn1 + [CH]=O (formyl radical)    3.981

COC(=O)c1ccc(C#N)s1

bond  radicals formed                                bond dissociation enthalpy (eV)
C-C   COC(=O)c1cc[c]s1 + [C]#N                       5.888
C-H   COC(=O)c1[c]cc(C#N)s1 + [H] (hydrogen atom)    5.104
C-H   COC(=O)c1c[c]c(C#N)s1 + [H] (hydrogen atom)    5.094
C-C   CO[C]=O + N#Cc1cc[c]s1                         4.849
C-O   C[O] (methoxy radical) + N#Cc1ccc([C]=O)s1     4.362
C-H   [CH2]OC(=O)c1ccc(C#N)s1 + [H] (hydrogen atom)  4.323
C-O   [CH3] (methyl radical) + N#Cc1ccc(C([O])=O)s1  3.918

[N-]=[N+]=NC(=O)Cc1ccco1

bond  radicals formed                                    bond dissociation enthalpy (eV)
C-H   [N-]=[N+]=NC(=O)Cc1cc[c]o1 + [H] (hydrogen atom)   5.209
C-H   [N-]=[N+]=NC(=O)Cc1c[c]co1 + [H] (hydrogen atom)   5.208
C-H   [N-]=[N+]=NC(=O)Cc1[c]cco1 + [H] (hydrogen atom)   5.205
C-C   [CH2]C(=O)N=[N+]=[N-] + [c]1ccco1                  4.581
C-N   [N]=[N+]=[N-] + O=[C]Cc1ccco1                      3.400
C-H   [N-]=[N+]=NC(=O)[CH]c1ccco1 + [H] (hydrogen atom)  3.367
C-C   [N-]=[N+]=N[C]=O + [CH2]c1ccco1                    3.164